## Computed vibrations (isolated molecules, harmonic)

### COc1ccc(/C=C(/CCl)C2CC2)cc1, C13H15ClO

Vibrational wavenumbers, cm⁻¹: 35, 37, 60, 74, 101, 113, 146, 194, 223, 250, 262, 284, 298, 362, 412, 428, 457, 528, 539, 579, 633, 644, 702, 731, 753, 788, 809, 825, 833, 840, 868, 895, 937, 947, 961, 976, 977, 1031, 1058, 1082, 1086, 1101, 1129, 1134, 1183, 1183, 1192, 1197, 1204, 1213, 1228, 1246, 1289, 1294, 1334, 1337, 1360, 1436, 1453, 1471, 1480, 1485, 1507, 1514, 1517, 1553, 1620, 1661, 1692, 3022, 3088, 3091, 3130, 3140, 3146, 3150, 3157, 3160, 3174, 3201, 3207, 3221, 3228, 3243
Zero-point energy: 156.0 kcal/mol
Entropy at 298.15 K (vibrations below 60 cm^-1 counted as 60): 510.8 J/(mol K)
Rotational constants (GHz): 1.196, 0.227, 0.215

### ONc1ccccc1B(O)O, C6H8BNO3

Vibrational wavenumbers, cm⁻¹: 49, 112, 124, 184, 218, 275, 330, 344, 365, 418, 504, 514, 527, 539, 578, 612, 666, 705, 760, 766, 784, 879, 903, 960, 996, 998, 1038, 1044, 1068, 1111, 1150, 1178, 1267, 1305, 1322, 1385, 1395, 1398, 1482, 1499, 1543, 1623, 1658, 3150, 3187, 3208, 3229, 3550, 3824, 3852, 3890
Zero-point energy: 92.2 kcal/mol
Entropy at 298.15 K (vibrations below 60 cm^-1 counted as 60): 410.8 J/(mol K)
Rotational constants (GHz): 1.359, 1.058, 0.604

### CC(C)[C@H]1C[C@H]2CCCCC[C@@H]2c2cnncc21, C16H24N2

Vibrational wavenumbers, cm⁻¹: 38, 70, 85, 105, 128, 159, 175, 188, 222, 228, 248, 253, 295, 316, 326, 349, 365, 396, 421, 430, 470, 480, 502, 514, 570, 597, 640, 688, 763, 770, 807, 818, 822, 846, 865, 903, 922, 924, 935, 949, 962, 974, 981, 990, 1014, 1030, 1036, 1045, 1057, 1087, 1099, 1120, 1144, 1158, 1163, 1190, 1195, 1204, 1222, 1225, 1233, 1236, 1259, 1279, 1286, 1304, 1319, 1320, 1326, 1341, 1343, 1359, 1373, 1376, 1386, 1388, 1393, 1397, 1399, 1406, 1409, 1416, 1427, 1485, 1486, 1490, 1493, 1495, 1497, 1502, 1506, 1511, 1514, 1519, 1600, 1612, 2986, 2994, 3002, 3014, 3015, 3021, 3023, 3026, 3029, 3033, 3037, 3037, 3055, 3066, 3071, 3076, 3077, 3082, 3109, 3109, 3114, 3115, 3162, 3197
Zero-point energy: 236.8 kcal/mol
Entropy at 298.15 K (vibrations below 60 cm^-1 counted as 60): 528.6 J/(mol K)
Rotational constants (GHz): 0.575, 0.336, 0.233

### CCC(=O)C(=O)CSC, C6H10O2S

Vibrational wavenumbers, cm⁻¹: 36, 55, 77, 95, 140, 170, 196, 208, 275, 309, 365, 394, 536, 568, 648, 717, 746, 758, 827, 893, 960, 988, 1008, 1036, 1088, 1116, 1159, 1226, 1276, 1295, 1364, 1398, 1426, 1448, 1456, 1474, 1492, 1504, 1509, 1749, 1766, 3039, 3046, 3056, 3086, 3087, 3135, 3137, 3138, 3150, 3166
Zero-point energy: 95.5 kcal/mol
Entropy at 298.15 K (vibrations below 60 cm^-1 counted as 60): 439.2 J/(mol K)
Rotational constants (GHz): 2.414, 0.780, 0.735

### O=C(O)[C@]12CCC[C@H]1CC[C@H]2Oc1ccccc1, C15H18O3

Vibrational wavenumbers, cm⁻¹: 30, 33, 54, 86, 120, 170, 188, 198, 212, 256, 291, 324, 337, 382, 422, 433, 437, 512, 537, 578, 594, 604, 607, 618, 627, 668, 708, 730, 764, 769, 832, 839, 847, 863, 895, 915, 929, 943, 959, 970, 984, 995, 999, 1015, 1027, 1041, 1048, 1064, 1083, 1093, 1108, 1140, 1158, 1169, 1175, 1197, 1206, 1213, 1233, 1250, 1272, 1279, 1305, 1320, 1326, 1329, 1336, 1346, 1354, 1360, 1368, 1369, 1402, 1406, 1490, 1492, 1496, 1499, 1508, 1517, 1533, 1637, 1650, 1786, 3033, 3048, 3052, 3055, 3062, 3066, 3068, 3099, 3102, 3110, 3122, 3130, 3183, 3190, 3202, 3211, 3226, 3765
Zero-point energy: 192.4 kcal/mol
Entropy at 298.15 K (vibrations below 60 cm^-1 counted as 60): 510.2 J/(mol K)
Rotational constants (GHz): 0.746, 0.317, 0.294

### O=C(O)[C@]12CCC[C@@H]1CC[C@H]2Oc1ccccc1, C15H18O3

Vibrational wavenumbers, cm⁻¹: 36, 54, 61, 71, 140, 146, 180, 205, 210, 226, 252, 309, 349, 396, 398, 421, 450, 507, 522, 540, 587, 612, 622, 626, 652, 704, 726, 764, 770, 771, 791, 813, 834, 863, 872, 897, 903, 906, 948, 978, 985, 996, 1007, 1010, 1014, 1033, 1047, 1061, 1103, 1110, 1145, 1153, 1162, 1170, 1177, 1194, 1210, 1226, 1238, 1263, 1272, 1278, 1286, 1302, 1318, 1328, 1332, 1334, 1339, 1342, 1360, 1386, 1410, 1427, 1476, 1491, 1491, 1505, 1514, 1522, 1532, 1636, 1652, 1786, 3006, 3058, 3064, 3069, 3070, 3084, 3086, 3107, 3110, 3121, 3130, 3140, 3182, 3189, 3202, 3210, 3220, 3758
Zero-point energy: 192.3 kcal/mol
Entropy at 298.15 K (vibrations below 60 cm^-1 counted as 60): 515.2 J/(mol K)
Rotational constants (GHz): 0.944, 0.248, 0.230